## Vibrations of CO/C=C/C#N, C4H5NO (calculated, gas phase, harmonic)

Frequencies (harmonic, cm-1): 130, 159, 257, 292, 306, 512, 515, 607, 795, 978, 980, 1052, 1184, 1210, 1276, 1307, 1364, 1477, 1507, 1514, 1683, 2277, 3035, 3109, 3178, 3215, 3232
Zero-point energy: 53.1 kcal/mol
Entropy at 298.15 K (vibrations below 60 cm^-1 counted as 60): 326.3 J/(mol K)
Rotational constants (GHz): 17.638, 1.658, 1.530